Computed proton affinity by substituent (isolated molecules, 298.15 K, ±0.6 kcal/mol)

substituent: molecule, product, proton affinity (kcal/mol)
cyano: N#Cc1cnc(C2CC2)cn1, N#Cc1cnc(C2CC2)c[nH+]1, 203.7
fluoro: Fc1cnc(C2CC2)cn1, Fc1cnc(C2CC2)c[nH+]1, 205.3
trifluoromethyl: FC(F)(F)c1cnc(C2CC2)cn1, FC(F)(F)c1cnc(C2CC2)c[nH+]1, 206.3
methylsulfonyl: CS(=O)(=O)c1cnc(C2CC2)cn1, CS(=O)(=O)c1cnc(C2CC2)c[nH+]1, 208.5
formyl: O=Cc1cnc(C2CC2)cn1, O=Cc1cnc(C2CC2)c[nH+]1, 210.9
carboxy: O=C(O)c1cnc(C2CC2)cn1, O=C(O)c1cnc(C2CC2)c[nH+]1, 212.1
carbamoyl: NC(=O)c1cnc(C2CC2)cn1, NC(=O)c1cnc(C2CC2)c[nH+]1, 215.7
acetoxy: CC(=O)Oc1cnc(C2CC2)cn1, CC(=O)Oc1cnc(C2CC2)c[nH+]1, 219.3
ethyl: CCc1cnc(C2CC2)cn1, CCc1cnc(C2CC2)c[nH+]1, 221.2
isopropyl: CC(C)c1cnc(C2CC2)cn1, CC(C)c1cnc(C2CC2)c[nH+]1, 222.1
hydroxymethyl: OCc1cnc(C2CC2)cn1, OCc1cnc(C2CC2)c[nH+]1, 222.6
phenyl: c1ccc(-c2cnc(C3CC3)cn2)cc1, c1ccc(-c2cnc(C3CC3)c[nH+]2)cc1, 222.9